Electron affinities of radicals, calculated (gas phase, 298.15 K, machine-learned potential, ±0.5 kcal/mol)

| radical | anion | electron affinity (kcal/mol) |
| --- | --- | --- |
| [NH]C(=O)COC(=O)C(N)F | [NH-]C(=O)COC(=O)C(N)F | 80.8 |
| NC(=O)[CH]OC(=O)C(N)F | NC(=O)[CH-]OC(=O)C(N)F | 42.0 |
| N[C](F)C(=O)OCC(N)=O | NC(=O)COC(=O)[C-](N)F | 40.6 |
| [CH2]S(=O)(=O)C(CF)C(=O)NCCl | [CH2-]S(=O)(=O)C(CF)C(=O)NCCl | 70.1 |
| CS(=O)(=O)[C](CF)C(=O)NCCl | CS(=O)(=O)[C-](CF)C(=O)NCCl | 84.2 |
| CS(=O)(=O)C(CF)C(=O)[N]CCl | CS(=O)(=O)C(CF)C(=O)[N-]CCl | 93.3 |
| C1CC2C[N]COC2O1 | C1CC2C[N-]COC2O1 | 32.3 |